Reaction enthalpies from bond strengths (calculated, isolated molecules, 298.15 K, bond dissociation enthalpies in kJ/mol, ±2 kJ/mol)

N#CCCC(N)O + hydrogen bromide (Br) → NC(O)CBr + acetonitrile (CC#N): ΔH 11.6 kJ/mol
  broken: C-C in N#CCCC(N)O 355.8, Br-H in hydrogen bromide (Br) 364.7
  formed: C-Br in NC(O)CBr 305.8, C-H in acetonitrile (CC#N) 403.1

NC(=O)CCOC=O + hydrogen bromide (Br) → O=COCCBr + formamide (NC=O): ΔH 44.7 kJ/mol
  broken: C-C in NC(=O)CCOC=O 368.5, Br-H in hydrogen bromide (Br) 364.7
  formed: C-Br in O=COCCBr 295.9, C-H in formamide (NC=O) 392.6

COC[Si](C)(C)C + ammonia (N) → CON + C[Si](C)(C)C: ΔH 125.8 kJ/mol
  broken: O-C in COC[Si](C)(C)C 332.6, N-H in ammonia (N) 448.6
  formed: O-N in CON 231.3, C-H in C[Si](C)(C)C 424.1

CC(C)c1cc[nH]c1 + ammonia (N) → CC(C)N + pyrrole (c1cc[nH]c1): ΔH 36.7 kJ/mol
  broken: C-C in CC(C)c1cc[nH]c1 447.0, N-H in ammonia (N) 448.6
  formed: C-N in CC(C)N 359.6, C-H in pyrrole (c1cc[nH]c1) 499.3

CSc1cnc(S)nc1 + hydrogen fluoride (F) → CSc1cnc(F)nc1 + hydrogen sulfide (S): ΔH 16.2 kJ/mol
  broken: C-S in CSc1cnc(S)nc1 365.8, F-H in hydrogen fluoride (F) 570.3
  formed: C-F in CSc1cnc(F)nc1 539.4, S-H in hydrogen sulfide (S) 380.5

O=C(Br)CCCl + ammonia (N) → NBr + O=CCCCl: ΔH 145.0 kJ/mol
  broken: Br-C in O=C(Br)CCCl 289.3, N-H in ammonia (N) 448.6
  formed: Br-N in NBr 217.8, C-H in O=CCCCl 375.1